Computed bond dissociation enthalpy by substituent (gas phase, 298.15 K, machine-learned potential, ±0.03 eV)

substituent: molecule; product; bond dissociation enthalpy (eV)
phenoxy: CC(=O)OC(=O)COc1ccccc1; CC(=O)O[C]=O + [CH2]Oc1ccccc1; 3.730
vinyl: C=CCC(=O)OC(C)=O; [CH2]C=C + CC(=O)O[C]=O; 3.251
cyclopropyl: CC(=O)OC(=O)CC1CC1; CC(=O)O[C]=O + [CH2]C1CC1; 3.773
methoxy: COCC(=O)OC(C)=O; [CH2]OC + CC(=O)O[C]=O; 3.675
carboxy: CC(=O)OC(=O)CC(=O)O; CC(=O)O[C]=O + [CH2]C(=O)O; 3.656
chloromethyl: CC(=O)OC(=O)CCCl; CC(=O)O[C]=O + [CH2]CCl; 3.848
chloro: CC(=O)OC(=O)CCl; CC(=O)O[C]=O + [CH2]Cl; 3.664
methoxycarbonyl: COC(=O)CC(=O)OC(C)=O; [CH2]C(=O)OC + CC(=O)O[C]=O; 3.679
H: CC(=O)OC(C)=O; [CH3] + CC(=O)O[C]=O; 3.923
methoxymethyl: COCCC(=O)OC(C)=O; [CH2]COC + CC(=O)O[C]=O; 3.942
dihydroxyboryl: CC(=O)OC(=O)CB(O)O; CC(=O)O[C]=O + [CH2]B(O)O; 3.898
amino: CC(=O)OC(=O)CN; CC(=O)O[C]=O + [CH2]N; 3.588